Computed conformers of O=C(N[C@]1([N+](=O)[O-])CCSC[C@@H](OC(F)(F)F)C1)c1ccno1 (gas phase, atoms numbered as in the SMILES, hydrogens last, machine-learned potential, ±0.1 kcal/mol):

| conformer | shape | energy above the lowest (kcal/mol) |
| --- | --- | --- |
| 1 | O1-C2-N3-C4 16°; C2-N3-C4-N5 66°; N3-C4-N5-O6 -171°; C11-C12-O13-C14 -103°; C12-O13-C14-F15 178° | 0.00 |
| 2 | O1-C2-N3-C4 16°; C2-N3-C4-N5 70°; N3-C4-N5-O6 -179°; C11-C12-O13-C14 -166°; C12-O13-C14-F15 43° | 1.15 |
| 3 | O1-C2-N3-C4 13°; C2-N3-C4-N5 62°; N3-C4-N5-O6 22°; C11-C12-O13-C14 -104°; C12-O13-C14-F15 -62° | 1.43 |
| 4 | O1-C2-N3-C4 -1°; C2-N3-C4-N5 171°; N3-C4-N5-O6 -169°; C11-C12-O13-C14 -136°; C12-O13-C14-F15 -176° | 1.45 |